Calculated reaction enthalpies from bond strengths (gas phase, 298.15 K, bond dissociation enthalpies in kJ/mol, from a machine-learned potential, ±3 kJ/mol):

CC(C)(C)CNC(=O)c1cccc([N+](=O)[O-])c1 + water, O -> CC(C)(C)CNO + O=Cc1cccc([N+](=O)[O-])c1; broken N-C in CC(C)(C)CNC(=O)c1cccc([N+](=O)[O-])c1 410.5, O-H in water, O 496.4; formed N-O in CC(C)(C)CNO 256.4, C-H in O=Cc1cccc([N+](=O)[O-])c1 383.4; ΔH 906.9 - 639.8 = 267.1 kJ/mol